**Geometry and vibrations (computed, isolated molecules, Å, at the energy minimum)**

COC[C@@H](Cc1ccncc1)OC(C)=O, C11H15NO3

30
COC[C@@H](Cc1ccncc1)OC(C)=O C11H15NO3
H 0.9931 0.8573 1.8765
O 0.7963 1.3191 -0.7829
C 0.1150 0.4299 1.3948
C -3.7221 0.3368 -0.2725
H -0.3844 2.3393 0.5708
C 0.3743 -0.9973 1.0102
H 2.4937 -0.7609 0.7071
H -1.6645 -1.6539 1.2166
C -0.6532 -1.9363 0.9550
H 2.4280 2.3217 -2.5632
O -2.5455 0.7909 0.3587
H -0.7162 0.4833 2.0969
C 2.8761 1.9813 -1.6322
H 3.7448 2.5836 -1.3928
H -4.0167 1.0066 -1.0853
H -1.6913 1.5794 -1.3518
C -1.4739 0.8646 -0.5506
N 0.8539 -3.6618 0.2232
C 1.8727 2.0879 -0.5238
H 2.8234 -3.1143 0.0171
H -1.1549 -3.9777 0.5151
H -4.5063 0.3172 0.4783
C 1.6497 -1.4370 0.6677
H -3.5831 -0.6691 -0.6804
H 3.1618 0.9399 -1.7669
C -0.2461 1.3217 0.2082
O 1.9912 2.7576 0.4693
C 1.8363 -2.7596 0.2851
H -1.2855 -0.1129 -1.0092
C -0.3665 -3.2372 0.5609

Frequencies (harmonic, cm-1): 21, 48, 54, 56, 81, 97, 106, 126, 150, 216, 240, 257, 294, 315, 381, 390, 425, 483, 504, 517, 606, 657, 666, 679, 762, 796, 856, 867, 894, 910, 952, 982, 1004, 1004, 1009, 1025, 1066, 1072, 1081, 1093, 1107, 1140, 1183, 1187, 1218, 1237, 1240, 1247, 1259, 1280, 1285, 1344, 1350, 1372, 1401, 1413, 1442, 1447, 1480, 1483, 1487, 1492, 1501, 1514, 1530, 1533, 1610, 1650, 1799, 2994, 3001, 3036, 3057, 3065, 3071, 3097, 3125, 3139, 3145, 3168, 3169, 3182, 3186, 3191
Zero-point energy: 655.5 kJ/mol
Entropy at 298.15 K (vibrations below 60 cm^-1 counted as 60): 526.1 J/(mol K)
Rotational constants (GHz): 0.644, 0.511, 0.324

C[C@@H](c1ccccc1)[C@@H]1CCCCCC[C@@H]1NN, C16H26N2

44
C[C@@H](c1ccccc1)[C@@H]1CCCCCC[C@@H]1NN C16H26N2
H 3.5098 2.2898 0.2167
H 3.3866 -0.5834 -2.9374
H 0.8934 -2.5451 1.0645
H 3.4803 0.7673 -1.4238
C -1.6715 -1.3913 0.5547
C -2.9518 -1.3599 0.0051
H -2.5398 -0.9399 3.8123
H -1.3977 0.5640 -1.3717
C -3.9324 -1.0142 2.1790
C 0.3988 -2.7374 0.1103
C -0.9508 1.9232 0.2281
H -1.3902 2.8000 -0.2548
H 0.0456 1.5058 -1.6139
H -0.2220 -3.6247 0.2299
H 2.0458 1.6466 -1.8740
H -0.5618 -1.2633 2.3930
C 0.3418 -0.2254 -0.3414
H -5.0576 -1.1442 0.3562
H -0.7966 -1.7384 -1.3447
C 1.4739 2.8364 0.4943
H 0.6055 -0.0216 0.6990
C -2.6608 -1.0549 2.7438
H 1.1622 -2.9543 -0.6344
C -4.0747 -1.1699 0.8058
H 0.9302 -0.2087 -2.9764
H 2.2921 -1.0711 -0.5587
C 2.5506 1.7692 0.2186
H 1.9339 3.5742 1.1540
H -0.2239 3.2218 1.7472
C -0.4523 -1.5468 -0.3268
C -1.5443 -1.2408 1.9384
C -0.5114 0.9460 -0.8608
C 1.6774 -0.3338 -1.0841
H 2.8903 -2.1391 -2.9077
N 2.6162 -1.2020 -3.1689
C 2.4606 0.9913 -1.1028
N 1.4440 -0.8820 -2.4218
H -3.0692 -1.4821 -1.0644
C 0.1681 2.3867 1.1633
H 2.5964 1.0726 1.0617
H -1.7414 1.4692 0.8298
H 0.3982 1.6074 1.8946
H -4.8015 -0.8661 2.8041
H 1.2503 3.3688 -0.4358

Frequencies (harmonic, cm-1): 38, 49, 53, 74, 104, 129, 142, 176, 193, 214, 219, 260, 268, 297, 301, 317, 339, 345, 355, 412, 437, 442, 490, 505, 523, 551, 578, 628, 651, 713, 727, 746, 767, 784, 794, 836, 859, 875, 889, 905, 920, 928, 941, 986, 990, 1000, 1003, 1008, 1018, 1034, 1042, 1052, 1080, 1081, 1108, 1114, 1132, 1136, 1150, 1162, 1170, 1172, 1179, 1199, 1217, 1244, 1251, 1263, 1283, 1295, 1302, 1309, 1328, 1338, 1347, 1356, 1364, 1372, 1378, 1381, 1388, 1391, 1399, 1404, 1404, 1411, 1484, 1487, 1489, 1491, 1494, 1498, 1509, 1510, 1513, 1518, 1532, 1630, 1651, 1679, 3014, 3016, 3018, 3022, 3024, 3026, 3031, 3042, 3047, 3057, 3059, 3062, 3064, 3067, 3072, 3083, 3105, 3124, 3167, 3168, 3183, 3192, 3205, 3456, 3510, 3564
Zero-point energy: 1052.0 kJ/mol
Entropy at 298.15 K (vibrations below 60 cm^-1 counted as 60): 555.7 J/(mol K)
Rotational constants (GHz): 0.620, 0.300, 0.237

C[C@@H](c1ccccc1)[C@H]1CCCCCC[C@@H]1NN, C16H26N2

44
C[C@@H](c1ccccc1)[C@H]1CCCCCC[C@@H]1NN C16H26N2
H -3.1989 3.2186 -2.1310
H 2.4535 -2.2065 -1.5322
C 1.4865 -1.9718 1.7958
H -0.3058 -1.6369 -0.3600
H 0.1840 -1.6030 -2.0163
H 0.6959 -0.4675 3.1080
C 1.7173 -2.3090 -0.7327
C -1.9540 0.8429 -0.0409
H -4.7427 1.3659 -2.7007
C -2.8334 -0.1868 -0.3680
H 0.4638 -2.1861 1.4800
H 3.1143 -1.2997 0.5402
C 0.5455 0.8410 0.4349
H 0.6107 1.9079 0.1766
H 2.4583 -0.6160 -3.0470
C 0.7618 0.1375 -0.9231
H 2.4363 -0.5382 3.0710
C 1.6403 0.6242 1.4956
H -2.7343 -1.1444 0.1280
H 2.2650 1.4652 -1.2523
H 3.0664 -3.0281 0.7552
N 2.0865 0.4871 -1.4409
H -1.4400 2.8916 -0.4495
H 1.7096 -2.7050 2.5720
H -0.0007 0.5813 -1.5813
H -0.4371 1.3951 3.0038
C -3.1002 2.2602 -1.6403
H 1.2888 0.4917 -3.2947
C -3.9683 1.2203 -1.9612
C -0.8755 0.6404 1.0009
H -1.0212 2.6191 1.8788
C -3.8336 -0.0040 -1.3193
C -2.1067 2.0724 -0.6879
C 1.5484 -0.5825 2.4347
C -1.1305 1.5778 2.1855
N 2.1956 0.3412 -2.8565
H -0.9629 -0.3882 1.3611
H 1.3307 -3.3298 -0.8046
H -4.5049 -0.8176 -1.5567
H 1.6630 1.5119 2.1315
C 0.5340 -1.3785 -1.0056
H 2.6017 0.6106 0.9827
C 2.4370 -2.1499 0.6058
H -2.1445 1.4457 2.5609

Frequencies (harmonic, cm-1): 37, 54, 67, 91, 113, 142, 157, 169, 202, 213, 226, 240, 258, 284, 308, 319, 346, 362, 387, 399, 412, 448, 465, 540, 556, 581, 625, 628, 666, 704, 713, 738, 776, 794, 810, 828, 833, 859, 869, 902, 922, 927, 964, 986, 987, 994, 1004, 1014, 1018, 1037, 1046, 1055, 1062, 1080, 1098, 1112, 1132, 1146, 1154, 1171, 1173, 1184, 1200, 1205, 1217, 1243, 1254, 1267, 1278, 1295, 1309, 1315, 1332, 1343, 1346, 1352, 1366, 1380, 1383, 1391, 1395, 1405, 1412, 1413, 1420, 1424, 1481, 1486, 1487, 1490, 1496, 1503, 1509, 1515, 1519, 1526, 1532, 1631, 1652, 1682, 2936, 2962, 3017, 3022, 3036, 3037, 3038, 3041, 3044, 3049, 3060, 3064, 3076, 3089, 3090, 3103, 3110, 3129, 3166, 3168, 3184, 3193, 3206, 3413, 3507, 3558
Zero-point energy: 1053.6 kJ/mol
Entropy at 298.15 K (vibrations below 60 cm^-1 counted as 60): 549.8 J/(mol K)
Rotational constants (GHz): 0.613, 0.300, 0.263